# Calculated conformers (isolated molecules, atoms numbered as in the SMILES, hydrogens last, ±0.4 kJ/mol)

## CC[C@@]1(NO)N[C@@]2(C#N)CC[C@](/C=N/O)([N+](=O)[O-])N[C@@H]12

conformer	shape	ΔE (kJ/mol)
1	C1-C2-C3-N4 59°; C2-C3-N4-O5 75°; C3-N4-O5-H27 -125°; C11-C12-C13-N14 110°; C13-N14-O15-H34 -179°; hydrogen bond N19-H···N14 2.11 Å	0.0
2	C1-C2-C3-N4 53°; C2-C3-N4-O5 167°; C3-N4-O5-H27 126°; C11-C12-C13-N14 131°; C13-N14-O15-H34 179°	0.1
3	C1-C2-C3-N4 59°; C2-C3-N4-O5 -82°; C3-N4-O5-H27 125°; C11-C12-C13-N14 131°; C13-N14-O15-H34 179°	0.4
4	C1-C2-C3-N4 61°; C2-C3-N4-O5 -80°; C3-N4-O5-H27 126°; C11-C12-C13-N14 130°; C13-N14-O15-H34 179°	9.8
5	C1-C2-C3-N4 -64°; C2-C3-N4-O5 78°; C3-N4-O5-H27 127°; C11-C12-C13-N14 109°; C13-N14-O15-H34 -179°; hydrogen bond N19-H···N14 2.11 Å	10.6

## CC[C@@]1(NO)N[C@@]2(C#N)CC[C@](/C=N/O)([N+](=O)[O-])N[C@H]12

conformer	shape	ΔE (kJ/mol)
1	C1-C2-C3-N4 176°; C2-C3-N4-O5 78°; C3-N4-O5-H27 -125°; C11-C12-C13-N14 136°; C13-N14-O15-H34 -180°; N6 on C7 equatorial; C8 on C7 axial; C13 on C12 axial; N16 on C12 equatorial; C3 on C20 equatorial	0.0
2	C1-C2-C3-N4 61°; C2-C3-N4-O5 54°; C3-N4-O5-H27 132°; C11-C12-C13-N14 3°; C13-N14-O15-H34 179°; N6 on C7 equatorial; C8 on C7 axial; C13 on C12 axial; N16 on C12 equatorial; C3 on C20 equatorial	4.0
3	C1-C2-C3-N4 172°; C2-C3-N4-O5 -67°; C3-N4-O5-H27 -115°; C11-C12-C13-N14 7°; C13-N14-O15-H34 179°; N6 on C7 equatorial; C8 on C7 axial; C13 on C12 axial; N16 on C12 equatorial; C3 on C20 equatorial	4.0
4	C1-C2-C3-N4 -61°; C2-C3-N4-O5 90°; C3-N4-O5-H27 -125°; C11-C12-C13-N14 138°; C13-N14-O15-H34 -180°; N6 on C7 equatorial; C8 on C7 axial; C13 on C12 axial; N16 on C12 equatorial; C3 on C20 equatorial	4.2
5	C1-C2-C3-N4 68°; C2-C3-N4-O5 -76°; C3-N4-O5-H27 -109°; C11-C12-C13-N14 139°; C13-N14-O15-H34 -179°; N6 on C7 equatorial; C8 on C7 axial; C13 on C12 axial; N16 on C12 equatorial; C3 on C20 equatorial	7.5

## CC(=O)c1cccc(/N=C(/Cl)[C@@H]2C[C@@H]2OC(F)(F)F)c1

conformer	shape	ΔE (kJ/mol)
1	C1-C2-C4-C5 176°; C7-C8-N9-C10 115°; N9-C10-C12-C13 -161°; C13-C14-O15-C16 -157°; C14-O15-C16-F17 67°	0.0
2	C1-C2-C4-C5 179°; C7-C8-N9-C10 115°; N9-C10-C12-C13 170°; C13-C14-O15-C16 87°; C14-O15-C16-F17 57°	1.0
3	C1-C2-C4-C5 9°; C7-C8-N9-C10 127°; N9-C10-C12-C13 178°; C13-C14-O15-C16 83°; C14-O15-C16-F17 174°	1.5
4	C1-C2-C4-C5 -6°; C7-C8-N9-C10 -126°; N9-C10-C12-C13 133°; C13-C14-O15-C16 89°; C14-O15-C16-F17 57°	4.9
5	C1-C2-C4-C5 -5°; C7-C8-N9-C10 -112°; N9-C10-C12-C13 144°; C13-C14-O15-C16 88°; C14-O15-C16-F17 57°	5.0

## CC(=O)c1cccc(/N=C(/Cl)[C@@H]2C[C@H]2OC(F)(F)F)c1

conformer	shape	ΔE (kJ/mol)
1	C1-C2-C4-C5 3°; C7-C8-N9-C10 -119°; N9-C10-C12-C13 99°; C13-C14-O15-C16 159°; C14-O15-C16-F17 -62°	0.0
2	C1-C2-C4-C5 5°; C7-C8-N9-C10 132°; N9-C10-C12-C13 -42°; C13-C14-O15-C16 -86°; C14-O15-C16-F17 63°	0.2
3	C1-C2-C4-C5 180°; C7-C8-N9-C10 56°; N9-C10-C12-C13 110°; C13-C14-O15-C16 -89°; C14-O15-C16-F17 -177°	1.0
4	C1-C2-C4-C5 5°; C7-C8-N9-C10 72°; N9-C10-C12-C13 98°; C13-C14-O15-C16 160°; C14-O15-C16-F17 58°	1.1
5	C1-C2-C4-C5 179°; C7-C8-N9-C10 66°; N9-C10-C12-C13 95°; C13-C14-O15-C16 159°; C14-O15-C16-F17 59°	2.6

## CC(=O)c1cccc(/N=C(\Cl)[C@@H]2C[C@H]2OC(F)(F)F)c1

conformer	shape	ΔE (kJ/mol)
1	C1-C2-C4-C5 0°; C7-C8-N9-C10 -119°; N9-C10-C12-C13 23°; C13-C14-O15-C16 155°; C14-O15-C16-F17 56°	0.0
2	C1-C2-C4-C5 1°; C7-C8-N9-C10 122°; N9-C10-C12-C13 20°; C13-C14-O15-C16 155°; C14-O15-C16-F17 177°	0.2
3	C1-C2-C4-C5 179°; C7-C8-N9-C10 -64°; N9-C10-C12-C13 25°; C13-C14-O15-C16 156°; C14-O15-C16-F17 176°	0.6
4	C1-C2-C4-C5 2°; C7-C8-N9-C10 -103°; N9-C10-C12-C13 46°; C13-C14-O15-C16 -84°; C14-O15-C16-F17 66°	3.0

## COc1ccc(CC(=O)C(=O)CCCl)cc1

conformer	shape	ΔE (kJ/mol)
1	C1-O2-C3-C4 -179°; C5-C6-C7-C8 101°; C6-C7-C8-O9 105°; C7-C8-C10-O11 -28°; C8-C10-C12-C13 -57°	0.0
2	C1-O2-C3-C4 -180°; C5-C6-C7-C8 77°; C6-C7-C8-O9 -104°; C7-C8-C10-O11 20°; C8-C10-C12-C13 -179°	1.3
3	C1-O2-C3-C4 179°; C5-C6-C7-C8 -80°; C6-C7-C8-O9 107°; C7-C8-C10-O11 -33°; C8-C10-C12-C13 -158°	1.3
4	C1-O2-C3-C4 -180°; C5-C6-C7-C8 98°; C6-C7-C8-O9 105°; C7-C8-C10-O11 -23°; C8-C10-C12-C13 180°	1.6
5	C1-O2-C3-C4 180°; C5-C6-C7-C8 -76°; C6-C7-C8-O9 101°; C7-C8-C10-O11 -14°; C8-C10-C12-C13 164°	2.4